**Computed reaction enthalpies from bond strengths (gas phase, 298.15 K, bond dissociation enthalpies in kcal/mol, ±0.5 kcal/mol)**

O=C(O)C1CCC1Cl + S → O=C(O)S + ClC1CCC1: ΔH 5.4 kcal/mol
  broken: C-C in O=C(O)C1CCC1Cl 93.1, S-H in S 90.9
  formed: C-S in O=C(O)S 78.1, C-H in ClC1CCC1 100.5

O=C(O)C1CCC2CSCOC21 + CCl → C + O=C(O)C1CCC2C(Cl)SCOC12: ΔH -4.2 kcal/mol
  broken: H-C in O=C(O)C1CCC2CSCOC21 96.5, C-Cl in CCl 83.6
  formed: H-C in C 104.7, C-Cl in O=C(O)C1CCC2C(Cl)SCOC12 79.6